A distorted molecule: calculated forces (kJ/mol/Å, ±0.9) and positions (Å); atoms in the order of the SMILES, hydrogens last

O=C(CCCl)O/N=C/c1ccc(C(F)(F)F)cc1

Energy above the relaxed shape: 137.7 kJ/mol

27
forces, positions
O 10.1 -108.1 10.7 -1.737 -2.597 -1.625
C 65.6 2.1 -134.4 -2.538 -1.749 -1.370
C -25.6 -268.1 -201.2 -3.957 -1.698 -1.767
C -97.1 117.0 145.8 -4.329 -3.090 -2.422
Cl 98.5 -7.1 0.9 -6.136 -3.049 -2.795
O 262.1 151.8 178.6 -2.250 -0.580 -0.872
N -333.9 114.3 -52.8 -0.684 -0.525 -0.410
C 482.7 -282.9 44.3 -0.631 0.656 0.089
C -165.9 27.9 -119.3 0.795 0.933 0.637
C -54.8 52.8 26.1 0.966 2.189 1.180
C 216.5 -51.3 -39.3 2.209 2.528 1.668
C -152.1 57.4 78.4 3.296 1.635 1.480
C 128.8 118.4 43.7 4.644 1.926 2.008
F -45.3 -19.8 13.9 5.044 1.135 3.005
F -14.6 -110.4 -71.4 4.755 3.209 2.496
F -22.4 39.2 5.3 5.574 1.755 1.049
C 340.9 67.7 142.0 3.078 0.382 0.900
C -533.2 -117.9 -169.1 1.899 0.047 0.471
H -133.0 52.9 174.3 -4.539 -1.629 -0.919
H -1.4 7.4 -9.0 -4.151 -0.869 -2.434
H 10.0 54.3 -75.3 -4.210 -3.903 -1.675
H 10.5 -33.8 -45.9 -3.778 -3.241 -3.323
H -175.8 132.4 3.8 -1.359 1.371 0.201
H 43.3 -78.5 0.8 0.158 2.945 1.229
H -7.5 21.4 17.3 2.417 3.490 2.094
H 58.0 13.4 -16.6 3.841 -0.372 0.876
H 35.4 47.7 48.5 1.673 -0.903 -0.042